Reaction thermochemistry (calculated, isolated molecules, 298.15 K, ±0.8 kcal/mol):

reaction: type; ΔH (kcal/mol)
- CON1CCC(F)C1 + ClCl = CON1CC(F)CC1Cl + Cl: chlorination of a saturated carbon; -31.7
- CON1CCC(F)C1 + ClCl = CON1CC(F)C(Cl)C1 + Cl: chlorination of a saturated carbon; -27.5
- N#Cc1ccc(CCCC2CC2)cc1 + C = CCCC1CC1 + Cc1ccc(C#N)cc1: exchange of groups with methane; 3.2
- N#Cc1ccc(CCCC2CC2)cc1 + ClCl = N#Cc1ccc(CCCC2CC2)cc1Cl + Cl: chlorination of the aromatic ring; -27.4
- CC(=O)NN1CCC(c2ccccc2)C1 + ClCl = CC(=O)NN1CCC(c2ccc(Cl)cc2)C1 + Cl: chlorination of the aromatic ring; -29.8
- CC(=O)NN1CCC(c2ccccc2)C1 + ClCl = CC(=O)NN1CCC(c2ccccc2)C1Cl + Cl: chlorination of a saturated carbon; -34.0